Calculated reaction thermochemistry (gas phase, 298.15 K, machine-learned potential, ±0.03 eV)

reaction: reaction enthalpy (eV)
CCC1CCCC(S(C)(=O)=O)O1 + ClCl = CCC1CCCC(Cl)(S(C)(=O)=O)O1 + Cl: -1.330
O=C1CC(C(F)F)N1 + ClCl = O=C1CC(C(F)(F)Cl)N1 + Cl: -1.282
O=Cc1ccnc(C2CC2)n1 + O = OC(O)c1ccnc(C2CC2)n1: -0.310